A relaxed molecule: calculated positions (bohr); atoms in no particular order

atom  x (bohr)  y (bohr)  z (bohr)
H1    0.741     2.628     -2.900
H2    -2.143    -3.420    -1.366
C3    0.459     4.199     3.996
H4    2.022     -3.463    -6.092
H5    0.888     -3.582    0.046
H6    -3.140    4.195     2.220
O7    -0.029    -7.803    -2.558
H8    2.096     -6.709    -6.675
C9    -0.850    1.321     0.526
C10   -0.428    4.606     6.316
O11   0.595     -1.169    -3.022
N12   1.641     -5.242    -5.566
H13   2.480     4.032     3.700
C14   -1.168    3.889     1.693
C15   -0.116    -3.406    -1.748
C16   0.502     -5.708    -3.335
H17   -1.414    -0.290    1.650
C18   0.155     1.032     -1.767
H19   -2.435    4.769     6.669
H20   0.825     4.792     7.916
H21   -0.679    5.328     0.296

Bonds of each atom but hydrogen, with their lengths:
C3: C10 2.517, H13 2.049, C14 2.837
O7: C16 2.297
C9: C14 2.839, H17 2.044, C18 2.520
C10: C3 2.517, H19 2.044, H20 2.041
O11: C15 2.671, C18 2.572
N12: H4 1.894, H8 1.894, C16 2.548
C14: C3 2.837, H6 2.064, C9 2.839, H21 2.064
C15: H2 2.063, H5 2.063, O11 2.671, C16 2.864
C16: O7 2.297, N12 2.548, C15 2.864
C18: H1 2.043, C9 2.520, O11 2.572

Double bonds: C3=C10, O7=C16, C9=C18

SMILES: C=CC/C=C/OCC(N)=O

Atoms in the order of the SMILES: C10, C3, C14, C9, C18, O11, C15, C16, N12, O7